**Computed acidities (isolated molecules, 298.15 K, machine-learned potential, ±2 kJ/mol)**

CCc1cc(CN)on1

ion formed	atom	deprotonation enthalpy (kJ/mol)
CCc1cc(C[NH-])on1	N	1613.0

CCc1cc(S)no1

ion formed	atom	deprotonation enthalpy (kJ/mol)
CCc1cc([S-])no1	S	1406.4